**Bonds broken and formed, computed (gas phase, 298.15 K, bond dissociation enthalpies in kcal/mol, from a machine-learned potential, ±0.5 kcal/mol)**

NCC(=O)C=CCC(N)=O + F → NCC(=O)F + C=CCC(N)=O: ΔH 2.6 kcal/mol
  broken: C-C in NCC(=O)C=CCC(N)=O 98.0, F-H in F 136.3
  formed: C-F in NCC(=O)F 120.9, C-H in C=CCC(N)=O 110.8

NCC(=O)C=CCCO + N → NCC(N)=O + C=CCCO: ΔH -7.3 kcal/mol
  broken: C-C in NCC(=O)C=CCCO 96.2, N-H in N 107.2
  formed: C-N in NCC(N)=O 99.4, C-H in C=CCCO 111.3